Bond dissociation enthalpy by substituent (computed, isolated molecules, 298.15 K, ±0.6 kcal/mol):

{"substituent": "methylthio", "molecule": "CSCC(C)COC(C)=O", "product": "C[CH]CSC + [CH2]OC(C)=O", "bond_dissociation_enthalpy_kcal_per_mol": 87.0}
{"substituent": "chloro", "molecule": "CC(=O)OCC(C)CCl", "product": "[CH2]OC(C)=O + C[CH]CCl", "bond_dissociation_enthalpy_kcal_per_mol": 87.3}
{"substituent": "benzyl", "molecule": "CC(=O)OCC(C)CCc1ccccc1", "product": "[CH2]OC(C)=O + C[CH]CCc1ccccc1", "bond_dissociation_enthalpy_kcal_per_mol": 88.5}
{"substituent": "phenyl", "molecule": "CC(=O)OCC(C)Cc1ccccc1", "product": "[CH2]OC(C)=O + C[CH]Cc1ccccc1", "bond_dissociation_enthalpy_kcal_per_mol": 89.2}
{"substituent": "acetyl", "molecule": "CC(=O)CC(C)COC(C)=O", "product": "C[CH]CC(C)=O + [CH2]OC(C)=O", "bond_dissociation_enthalpy_kcal_per_mol": 89.5}
{"substituent": "ethynyl", "molecule": "C#CCC(C)COC(C)=O", "product": "C#CC[CH]C + [CH2]OC(C)=O", "bond_dissociation_enthalpy_kcal_per_mol": 89.7}
{"substituent": "acetamido", "molecule": "CC(=O)NCC(C)COC(C)=O", "product": "C[CH]CNC(C)=O + [CH2]OC(C)=O", "bond_dissociation_enthalpy_kcal_per_mol": 89.8}
{"substituent": "cyano", "molecule": "CC(=O)OCC(C)CC#N", "product": "[CH2]OC(C)=O + C[CH]CC#N", "bond_dissociation_enthalpy_kcal_per_mol": 89.8}